Proton affinities of O=C1CCC(c2cccs2)N1, calculated (isolated molecules, 298.15 K, from a machine-learned potential, ±2 kJ/mol)

| ion formed | atom | proton affinity (kJ/mol) |
| --- | --- | --- |
| [OH+]=C1CCC(c2cccs2)N1 | O | 898.9 |